**Calculated reaction energies (isolated molecules, 298.15 K, ±0.7 kcal/mol)**

reaction: type; heat of reaction (kcal/mol); Gibbs energy of reaction (kcal/mol)
CC(=O)Nc1coc(F)n1 + chlorine, ClCl = O=C(CCl)Nc1coc(F)n1 + hydrogen chloride, Cl: chlorination of a saturated carbon; -26.0; -25.0
CC(=O)Nc1coc(F)n1 + chlorine, ClCl = CC(=O)Nc1nc(F)oc1Cl + hydrogen chloride, Cl: chlorination of the aromatic ring; -19.8; -19.5